Computed bonds broken and formed (gas phase, 298.15 K, bond dissociation enthalpies in kJ/mol, ±2 kJ/mol)

C#CC1CN(Cl)CCO1 + C -> C#CC1CN(C)CCO1 + Cl
Broken: N-Cl in C#CC1CN(Cl)CCO1 243.8, C-H in C 438.0
Formed: N-C in C#CC1CN(C)CCO1 337.7, Cl-H in Cl 431.1
ΔH = 681.8 - 768.8 = -87.0 kJ/mol